Computed positions (Å), relaxed positions (Å), forces (eV/Å, ±0.009) and work on the way back, half of force times distance (eV), distorted molecules. Atoms in the order of the SMILES, hydrogens last

# C=CO[C@H](F)/C=C\c1cccs1

atom	x (Å)	y (Å)	z (Å)	x0 (Å)	y0 (Å)	z0 (Å)	Fx (eV/Å)	Fy (eV/Å)	Fz (eV/Å)	work (eV)
C1	2.300	-1.467	1.865	2.396	-1.601	1.849	1.886	-16.902	3.926	1.192
C2	1.315	-2.412	1.832	1.310	-2.353	1.990	-0.046	3.620	0.630	0.157
O3	-0.070	-2.034	1.636	0.009	-1.986	1.770	3.086	-3.794	3.599	0.272
C4	-0.291	-0.821	1.307	-0.200	-0.773	1.139	3.337	5.293	-9.344	1.064
F5	0.107	0.448	1.839	0.056	0.259	2.038	-0.713	-1.289	2.656	0.404
C6	-1.596	-0.809	0.690	-1.619	-0.732	0.696	3.471	5.594	-3.142	0.166
C7	-2.080	-0.055	-0.311	-2.057	-0.042	-0.366	3.627	-0.151	-0.915	0.066
C8	-1.149	0.720	-1.286	-1.259	0.842	-1.206	-2.767	-1.644	6.833	0.325
C9	-0.221	1.664	-0.865	-0.190	1.643	-0.878	-8.661	-9.192	-3.376	-0.016
C10	0.182	2.325	-1.791	0.312	2.375	-1.985	5.640	9.463	-14.937	2.052
C11	-0.536	2.111	-3.148	-0.383	2.128	-3.134	0.957	-0.576	7.003	0.117
S12	-1.719	1.006	-2.732	-1.650	1.012	-2.878	-0.722	0.211	-4.562	0.309
H13	3.388	-2.107	2.089	3.356	-2.053	2.037	-3.099	2.287	-0.632	0.128
H14	2.367	-0.634	1.603	2.365	-0.557	1.579	0.509	12.791	-3.726	0.537
H15	1.536	-3.367	2.248	1.352	-3.383	2.309	-0.796	-0.676	-0.216	0.072
H16	0.517	-0.466	0.211	0.504	-0.640	0.316	-1.718	-1.865	2.211	0.289
H17	-2.191	-1.286	1.213	-2.306	-1.336	1.271	-6.179	-4.797	4.529	0.607
H18	-3.079	-0.276	-0.513	-3.102	-0.141	-0.636	-1.490	0.212	-0.863	0.085
H19	0.235	1.949	-0.187	0.186	1.732	0.129	6.422	2.675	13.423	1.673
H20	1.184	3.158	-1.811	1.142	3.061	-1.928	-3.290	-2.597	0.313	0.177
H21	-0.243	2.515	-4.008	-0.218	2.544	-4.114	0.549	1.335	-3.411	0.207

Sum of the work: 9.882 eV. Energy above the relaxed shape: 9.996 eV

# O=CC(=O)OC(F)(F)F

atom	x (Å)	y (Å)	z (Å)	x0 (Å)	y0 (Å)	z0 (Å)	Fx (eV/Å)	Fy (eV/Å)	Fz (eV/Å)	work (eV)
O1	-1.717	0.298	-1.925	-1.731	0.280	-1.970	0.726	-1.327	-0.118	0.010
C2	-0.989	-0.643	-1.662	-1.004	-0.623	-1.668	-1.011	2.183	0.824	0.027
C3	-0.065	-0.577	-0.440	-0.061	-0.580	-0.472	-0.199	-0.143	-1.462	0.023
O4	0.686	-1.473	-0.234	0.667	-1.483	-0.195	0.431	-0.239	0.716	0.011
O5	-0.151	0.622	0.193	-0.175	0.597	0.201	-0.045	-0.293	-0.298	0.003
C6	0.657	0.806	1.279	0.623	0.783	1.308	-2.128	-1.604	1.850	0.081
F7	0.299	1.946	1.802	0.335	1.976	1.781	0.681	0.845	-0.175	0.027
F8	1.907	0.710	0.995	1.905	0.741	0.995	1.006	0.461	-0.107	0.006
F9	0.354	-0.123	2.244	0.378	-0.119	2.240	0.523	0.453	-0.940	0.009
H10	-0.920	-1.571	-2.215	-0.935	-1.573	-2.219	0.016	-0.335	-0.287	0.001

Sum of the work: 0.198 eV. Energy above the relaxed shape: 0.201 eV

# CSCC(=O)OC(=O)COC(F)(F)F

atom	x (Å)	y (Å)	z (Å)	x0 (Å)	y0 (Å)	z0 (Å)	Fx (eV/Å)	Fy (eV/Å)	Fz (eV/Å)	work (eV)
C1	-0.997	2.462	-1.130	-0.760	2.248	-1.196	4.725	-5.344	-0.529	1.149
S2	-1.687	1.760	0.269	-1.687	1.760	0.269	-1.344	0.056	1.824	0.000
C3	-2.367	0.192	-0.320	-2.367	0.192	-0.320	0.141	0.034	-0.199	0.000
C4	-1.266	-0.801	-0.523	-1.266	-0.801	-0.523	0.044	0.014	-0.113	0.000
O5	-0.737	-1.060	-1.566	-0.737	-1.060	-1.566	-0.002	0.002	0.002	0.000
O6	-0.924	-1.403	0.659	-0.924	-1.403	0.659	-0.017	0.012	0.037	0.000
C7	0.234	-2.155	0.704	0.234	-2.155	0.704	0.055	-0.026	0.000	0.000
O8	0.233	-3.223	1.226	0.233	-3.223	1.226	-0.014	0.015	-0.002	0.000
C9	1.490	-1.536	0.118	1.490	-1.536	0.118	-0.024	-0.002	0.002	0.000
O10	1.464	-0.113	0.080	1.464	-0.113	0.080	0.007	0.015	0.015	0.000
C11	1.899	0.485	1.206	1.899	0.485	1.206	-0.011	-0.011	-0.030	0.000
F12	3.189	0.233	1.441	3.189	0.233	1.441	0.005	0.001	0.005	0.000
F13	1.746	1.785	1.066	1.746	1.785	1.066	-0.004	-0.004	0.005	0.000
F14	1.226	0.078	2.284	1.226	0.078	2.284	-0.004	0.006	0.007	0.000
H15	-0.312	3.211	-0.962	-0.312	3.211	-0.962	0.727	2.221	0.523	0.000
H16	-1.423	2.356	-2.050	-1.423	2.356	-2.050	-1.856	0.562	-2.098	0.000
H17	0.028	1.533	-1.416	0.028	1.533	-1.416	-2.445	2.358	0.529	0.000
H18	-3.050	-0.154	0.452	-3.050	-0.154	0.452	0.030	0.085	0.012	0.000
H19	-2.895	0.334	-1.259	-2.895	0.334	-1.259	-0.020	0.002	0.001	0.000
H20	2.334	-1.903	0.697	2.334	-1.903	0.697	0.005	-0.002	0.002	0.000
H21	1.582	-1.865	-0.912	1.582	-1.865	-0.912	-0.001	0.004	0.004	0.000

Sum of the work: 1.149 eV. Energy above the relaxed shape: 1.609 eV

# O=CN(CCC(=O)O)COc1ccccc1

atom	x (Å)	y (Å)	z (Å)	x0 (Å)	y0 (Å)	z0 (Å)	Fx (eV/Å)	Fy (eV/Å)	Fz (eV/Å)	work (eV)
O1	3.075	-0.426	-1.164	3.067	-0.409	-1.153	-0.892	1.367	-0.469	0.013
C2	2.369	0.579	-1.260	2.365	0.579	-1.228	0.306	-1.003	1.759	0.028
N3	1.678	1.130	-0.182	1.683	1.130	-0.178	0.483	-0.825	-0.345	0.001
C4	0.904	2.303	-0.353	0.898	2.336	-0.365	-0.638	2.075	-1.590	0.046
C5	-0.618	2.105	-0.380	-0.606	2.097	-0.372	0.917	0.043	0.201	0.006
C6	-0.997	1.243	-1.524	-1.029	1.210	-1.511	-3.265	-0.001	2.750	0.070
O7	-0.384	1.064	-2.497	-0.383	1.004	-2.507	1.718	-0.712	-2.824	0.036
O8	-2.262	0.714	-1.291	-2.244	0.678	-1.304	0.869	-0.908	-1.766	0.036
C9	1.816	0.614	1.154	1.848	0.595	1.147	1.342	-1.343	-0.258	0.035
O10	0.604	0.236	1.764	0.626	0.233	1.759	-0.204	-0.344	-0.193	-0.001
C11	-0.081	-0.860	1.246	-0.075	-0.828	1.241	0.379	0.912	-0.050	0.016
C12	-1.381	-1.004	1.756	-1.352	-1.002	1.770	1.249	0.666	0.608	0.023
C13	-2.142	-2.043	1.356	-2.150	-2.040	1.318	-0.426	-1.118	-1.229	0.023
C14	-1.674	-2.916	0.347	-1.685	-2.906	0.331	-1.189	-0.170	0.518	0.002
C15	-0.431	-2.704	-0.193	-0.411	-2.723	-0.187	0.819	-0.584	-0.350	0.013
C16	0.426	-1.691	0.254	0.408	-1.686	0.260	-1.557	0.118	0.830	0.017
H17	2.181	1.170	-2.148	2.203	1.126	-2.162	0.187	-0.090	-0.517	0.008
H18	1.127	3.057	0.408	1.144	3.039	0.432	0.187	-0.223	0.091	0.005
H19	1.173	2.784	-1.345	1.198	2.784	-1.311	-0.108	-0.593	1.083	0.017
H20	-0.949	1.661	0.539	-0.948	1.664	0.563	-0.307	-0.146	0.351	0.004
H21	-1.132	3.053	-0.513	-1.126	3.050	-0.495	0.043	0.178	0.068	0.000
H22	-2.424	0.094	-2.065	-2.434	0.114	-2.065	0.139	1.071	1.293	0.010
H23	2.551	-0.254	1.072	2.538	-0.243	1.079	-0.929	1.125	0.265	0.013
H24	2.218	1.400	1.797	2.248	1.361	1.810	-0.082	-0.151	0.021	0.002
H25	-1.717	-0.339	2.535	-1.698	-0.318	2.533	0.029	0.202	-0.027	0.002
H26	-3.131	-2.152	1.749	-3.140	-2.171	1.733	-0.345	-0.195	0.195	0.002
H27	-2.331	-3.746	0.037	-2.307	-3.714	-0.025	0.605	0.526	0.019	0.015
H28	-0.037	-3.380	-0.942	-0.036	-3.389	-0.952	-0.167	0.029	-0.045	0.000
H29	1.392	-1.577	-0.152	1.396	-1.568	-0.163	0.837	0.095	-0.387	0.004

Sum of the work: 0.444 eV. Energy above the relaxed shape: 0.450 eV

# CS(=O)(=O)[C@H](CO)Cc1ccc(Cl)cc1

atom	x (Å)	y (Å)	z (Å)	x0 (Å)	y0 (Å)	z0 (Å)	Fx (eV/Å)	Fy (eV/Å)	Fz (eV/Å)	work (eV)
C1	3.132	0.259	2.261	3.132	0.259	2.261	-0.027	0.037	0.002	0.000
S2	1.891	-0.932	1.857	1.891	-0.932	1.857	-0.024	0.030	0.035	0.000
O3	2.539	-2.014	1.179	2.539	-2.014	1.179	0.010	-0.039	-0.029	0.000
O4	1.133	-1.195	3.055	1.133	-1.195	3.055	0.006	-0.002	-0.007	0.000
C5	0.808	-0.091	0.703	0.808	-0.091	0.703	0.001	-0.006	-0.022	0.000
C6	-0.014	0.984	1.418	-0.014	0.984	1.418	-0.082	-0.011	0.010	0.000
O7	-1.015	0.453	2.253	-1.015	0.453	2.253	0.047	0.037	-0.016	0.000
C8	-0.059	-1.146	0.001	-0.059	-1.146	0.001	-0.325	0.119	0.139	0.000
C9	-0.876	-0.522	-1.097	-0.876	-0.522	-1.097	4.180	-1.160	-2.148	0.000
C10	-2.079	-0.026	-1.050	-2.163	-0.045	-0.852	-4.464	-1.156	10.836	1.271
C11	-2.905	0.559	-1.861	-2.905	0.559	-1.861	-1.478	1.873	-4.358	0.000
C12	-2.349	0.687	-3.126	-2.349	0.687	-3.126	-0.329	0.384	-0.836	0.000
Cl13	-3.263	1.442	-4.389	-3.263	1.442	-4.389	0.005	0.023	-0.108	0.000
C14	-1.071	0.218	-3.398	-1.071	0.218	-3.398	0.036	0.015	-0.039	0.000
C15	-0.343	-0.383	-2.378	-0.343	-0.383	-2.378	0.928	-0.285	-0.437	0.000
H16	2.682	1.122	2.745	2.682	1.122	2.745	0.007	-0.017	-0.013	0.000
H17	3.796	-0.252	2.953	3.796	-0.252	2.953	0.012	-0.009	0.005	0.000
H18	3.669	0.538	1.359	3.669	0.538	1.359	0.006	-0.005	0.000	0.000
H19	1.475	0.382	-0.023	1.475	0.382	-0.023	0.000	0.003	-0.005	0.000
H20	0.647	1.660	1.969	0.647	1.660	1.969	0.011	0.007	0.006	0.000
H21	-0.523	1.577	0.659	-0.523	1.577	0.659	0.001	-0.010	0.008	0.000
H22	-0.575	-0.121	2.892	-0.575	-0.121	2.892	0.001	-0.012	0.008	0.000
H23	0.591	-1.918	-0.407	0.591	-1.918	-0.407	-0.043	0.035	-0.056	0.000
H24	-0.712	-1.611	0.737	-0.712	-1.611	0.737	-0.036	0.010	0.010	0.000
H25	-2.584	-0.139	0.141	-2.584	-0.139	0.141	1.360	0.293	-3.205	0.000
H26	-3.903	0.927	-1.673	-3.903	0.927	-1.673	0.157	-0.161	0.327	0.000
H27	-0.660	0.320	-4.391	-0.660	0.320	-4.391	-0.007	-0.005	0.020	0.000
H28	0.651	-0.758	-2.588	0.651	-0.758	-2.588	0.051	0.014	-0.127	0.000

Sum of the work: 1.271 eV. Energy above the relaxed shape: 1.401 eV